Calculated isomers (gas phase, 298.15 K)

C10H12O2 (±0.5 kcal/mol)

{"isomer": "CCOC(=O)c1cccc(C)c1", "enthalpy_above_the_lowest_of_these_kcal_per_mol": 0.0}
{"isomer": "CCCOC(=O)c1ccccc1", "enthalpy_above_the_lowest_of_these_kcal_per_mol": 2.7}

C14H15F3O (±0.8 kcal/mol)

{"isomer": "O[C@H](/C=C/C1CCC1)c1ccc(C(F)(F)F)cc1", "enthalpy_above_the_lowest_of_these_kcal_per_mol": 23.7}
{"isomer": "C=C(CO/C=C\\CC)c1ccc(C(F)(F)F)cc1", "enthalpy_above_the_lowest_of_these_kcal_per_mol": 23.8}
{"isomer": "C=C[C@H](OC/C=C/C(F)(F)F)c1ccc(C)cc1", "enthalpy_above_the_lowest_of_these_kcal_per_mol": 26.8}
{"isomer": "CC(C)/C=C/C(=O)Cc1ccc(C(F)(F)F)cc1", "enthalpy_above_the_lowest_of_these_kcal_per_mol": 0.0}
{"isomer": "C=C(CC)CO/C=C\\c1ccc(C(F)(F)F)cc1", "enthalpy_above_the_lowest_of_these_kcal_per_mol": 21.9}

C9H11NO6S2 (±0.8 kcal/mol)

{"isomer": "CS(=O)(=O)CNS(=O)(=O)c1cccc(C(=O)O)c1", "enthalpy_above_the_lowest_of_these_kcal_per_mol": 0.0}
{"isomer": "CS(=O)(=O)c1cccc(S(=O)(=O)NCC(=O)O)c1", "enthalpy_above_the_lowest_of_these_kcal_per_mol": 1.6}

C5H9N (±0.16 kcal/mol)

{"isomer": "C/C=C\\C=N\\C", "enthalpy_above_the_lowest_of_these_kcal_per_mol": 1.9}
{"isomer": "C/C=C/C=N\\C", "enthalpy_above_the_lowest_of_these_kcal_per_mol": 3.7}
{"isomer": "C/C=C\\C=N/C", "enthalpy_above_the_lowest_of_these_kcal_per_mol": 5.7}
{"isomer": "C/C=C/C=N/C", "enthalpy_above_the_lowest_of_these_kcal_per_mol": 0.0}

C12H15F3N2OS (±0.8 kcal/mol)

{"isomer": "C[C@H](C#CC(F)F)CN(C)[C@H](C)Oc1cc(F)sn1", "enthalpy_above_the_lowest_of_these_kcal_per_mol": 72.1}
{"isomer": "FC(F)(F)Oc1ccc(CN[C@H]2CCCCS2)cn1", "enthalpy_above_the_lowest_of_these_kcal_per_mol": 0.0}

C13H12N2O (±0.7 kcal/mol)

{"isomer": "NC(=O)c1ccnc(Cc2ccccc2)c1", "enthalpy_above_the_lowest_of_these_kcal_per_mol": 0.0}
{"isomer": "CC(=O)Nc1cccnc1-c1ccccc1", "enthalpy_above_the_lowest_of_these_kcal_per_mol": 1.8}
{"isomer": "CC(=O)c1cnc(Cc2ccccc2)cn1", "enthalpy_above_the_lowest_of_these_kcal_per_mol": 18.0}